Relaxed molecules, computed positions (Å). Atoms in the order of the SMILES, hydrogens last

atom  x (Å)   y (Å)   z (Å)
C1    1.086   0.628   -1.493
S2    0.154   -0.842  -1.192
O3    1.073   -1.942  -1.138
O4    -0.951  -0.865  -2.105
C5    -0.525  -0.652  0.445
C6    0.523   -0.336  1.509
O7    0.433   1.071   1.662
O8    -1.010  1.256   1.721
C9    -1.472  0.549   0.574
H10   1.868   0.732   -0.747
H11   0.432   1.493   -1.499
H12   1.521   0.477   -2.479
H13   -1.016  -1.610  0.613
H14   0.285   -0.836  2.448
H15   1.542   -0.568  1.209
H16   -1.446  1.185   -0.311
H17   -2.498  0.259   0.784

SMILES: CS(=O)(=O)C1COOC1


atom  x (Å)   y (Å)   z (Å)
C1    2.583   -0.658  -3.653
C2    1.165   -0.449  -3.197
O3    0.220   -0.731  -3.908
C4    0.977   0.126   -1.812
C5    -0.470  0.095   -1.329
O6    -1.295  0.873   -2.182
C7    -0.580  0.660   0.049
C8    -0.830  -0.069  1.136
C9    -0.898  0.466   2.534
C10   0.209   -0.147  3.391
C11   -2.266  0.181   3.148
H12   3.164   0.251   -3.507
H13   3.046   -1.436  -3.045
H14   2.600   -0.953  -4.698
H15   1.624   -0.416  -1.117
H16   1.335   1.160   -1.828
H17   -0.812  -0.946  -1.320
H18   -1.224  0.466   -3.053
H19   -0.425  1.732   0.130
H20   -0.998  -1.138  1.026
H21   -0.749  1.547   2.491
H22   1.193   0.079   2.984
H23   0.163   0.230   4.412
H24   0.100   -1.233  3.430
H25   -2.322  0.568   4.166
H26   -3.063  0.635   2.562
H27   -2.447  -0.895  3.189

SMILES: CC(=O)C[C@H](O)/C=C/C(C)C